**Interaction energies, calculated (gas phase, molecules kept rigid in the shapes that they have in contact, zero with the same shapes far apart, ±0.1 kcal/mol)**

N#CCC(Cl)Cl and hydrogen fluoride, F, N···H

| distance (Å) | energy (kcal/mol) |
| --- | --- |
| 1.43 | -2.1 |
| 1.63 | -7.1 |
| 1.83 | -8.2 |
| 2.03 | -7.6 |
| 2.23 | -6.6 |
| 2.53 | -5.0 |
| 2.83 | -3.8 |
| 3.33 | -2.4 |
| 3.83 | -1.6 |
| 4.83 | -0.8 |
| 5.83 | -0.5 |
| 7.83 | -0.2 |

hydrogen fluoride, F and dimethyl ether, COC, H···O

| distance (Å) | energy (kcal/mol) |
| --- | --- |
| 1.24 | -0.5 |
| 1.44 | -9.0 |
| 1.64 | -10.7 |
| 1.84 | -9.9 |
| 2.04 | -8.3 |
| 2.34 | -6.0 |
| 2.64 | -4.3 |
| 3.14 | -2.5 |
| 3.64 | -1.5 |
| 4.64 | -0.7 |
| 5.64 | -0.3 |
| 7.64 | -0.1 |

pyridine, c1ccncc1 and aniline, Nc1ccccc1, N···H

| distance (Å) | energy (kcal/mol) |
| --- | --- |
| 1.69 | -2.8 |
| 1.89 | -5.8 |
| 2.09 | -6.5 |
| 2.29 | -6.1 |
| 2.49 | -5.4 |
| 2.79 | -4.2 |
| 3.09 | -3.1 |
| 3.59 | -2.0 |
| 4.09 | -1.2 |
| 5.09 | -0.6 |
| 6.09 | -0.3 |
| 8.09 | -0.1 |

NC(=O)CP and tetrahydrofuran, C1CCOC1, H···O

| distance (Å) | energy (kcal/mol) |
| --- | --- |
| 1.47 | -3.2 |
| 1.67 | -8.8 |
| 1.87 | -9.9 |
| 2.07 | -9.3 |
| 2.27 | -8.0 |
| 2.57 | -6.1 |
| 2.87 | -4.5 |
| 3.37 | -2.7 |
| 3.87 | -1.7 |
| 4.87 | -0.7 |
| 5.87 | -0.4 |
| 7.87 | -0.1 |